# Computed geometry (isolated molecules, Å, at the energy minimum)

29
C10H15NO3
H 3.465 1.603 -0.736
N 3.631 3.154 1.414
C 1.214 2.939 1.412
C 0.056 2.409 0.869
H -0.599 -4.254 0.242
H -1.807 -2.937 -2.095
O -0.878 -1.849 -0.706
H -1.893 1.788 -1.031
H -2.877 -1.797 -1.205
C -1.087 -1.008 0.407
H 1.163 3.572 2.289
H 4.402 3.237 0.773
O -2.471 -3.486 -0.230
C 2.458 2.663 0.836
H -1.654 -1.525 1.179
H -0.090 -0.745 0.759
H -2.007 -5.306 0.510
H -0.947 0.480 -1.756
H -0.899 2.629 1.329
C 0.098 1.587 -0.258
H 1.396 0.657 -1.684
C -1.165 1.006 -0.825
C -1.564 -4.571 -0.153
C 1.340 1.306 -0.819
H 3.505 4.001 1.943
C 2.508 1.837 -0.286
H -1.413 -5.016 -1.140
O -1.832 0.128 0.085
C -2.052 -2.502 -1.123
SMILES: COCOCOCc1ccc(N)cc1

24
C9H12O3
H -1.203 1.228 -0.474
H -1.564 -4.185 -0.380
C 0.541 -0.942 -0.371
O 0.009 2.912 -0.371
H 0.059 -0.826 1.727
C -0.041 -1.389 0.813
O 0.668 1.483 1.372
H -0.540 -3.355 -2.481
C 1.703 0.815 0.712
H -1.572 2.570 -1.578
C -0.792 -2.564 0.796
C 0.453 2.808 0.936
C -0.977 -3.278 -0.378
H 1.386 3.372 0.981
C 0.354 -1.650 -1.558
O 1.301 0.190 -0.478
H 0.811 -1.273 -2.461
C -1.259 2.311 -0.572
H -0.280 3.210 1.640
H -1.986 2.700 0.147
H 2.090 0.071 1.408
H -1.242 -2.910 1.716
C -0.402 -2.811 -1.558
H 2.483 1.515 0.412
SMILES: COCOCOc1ccccc1